Calculated electron affinities of radicals (gas phase, 298.15 K, from a machine-learned potential, ±2 kJ/mol)

radical: anion, electron affinity (kJ/mol)
- [O]c1coc([N+](=O)[O-])n1: O=[N+]([O-])c1nc([O-])co1, 298
- [O]Cc1coc(-c2ccccc2)n1: [O-]Cc1coc(-c2ccccc2)n1, 215